Computed bonds broken and formed (gas phase, 298.15 K, bond dissociation enthalpies in kcal/mol, machine-learned potential, ±0.5 kcal/mol)

C#CCCOC=CC#N + hydrogen sulfide (S) → C#CCCS + N#CC=CO; broken C-O in C#CCCOC=CC#N 66.5, S-H in hydrogen sulfide (S) 90.9; formed C-S in C#CCCS 75.7, O-H in N#CC=CO 87.2; ΔH 157.4 - 162.9 = -5.5 kcal/mol